Enthalpies of isomers of C14H27N3S2, calculated (isolated molecules, 298.15 K, machine-learned potential, ±0.3 kcal/mol)

isomer: ΔH relative to the lowest isomer listed (kcal/mol)
CN([C@H]1CCCC[C@H]1NCS)[C@]12CC[C@@]1(N)CCS2: 0.0
CN([C@H]1CCCC[C@@H]1NCS)[C@]12CC[C@]1(N)CCS2: 28.3
CN([C@H]1CCCC[C@H]1NCS)[C@@]12CC[C@@]1(N)CCS2: 29.5